Calculated bonds broken and formed (isolated molecules, 298.15 K, bond dissociation enthalpies in kJ/mol, from a machine-learned potential, ±2 kJ/mol):

C#CCSCNC(C)=O + Br (hydrogen bromide) -> C#CCSCBr + CC(N)=O (acetamide)
Broken: C-N in C#CCSCNC(C)=O 376.4, Br-H in Br (hydrogen bromide) 364.7
Formed: C-Br in C#CCSCBr 266.9, N-H in CC(N)=O (acetamide) 466.9
ΔH = 741.1 - 733.8 = 7.3 kJ/mol